Calculated conformers (isolated molecules, atoms numbered as in the SMILES, hydrogens last, from a machine-learned potential, ±0.004 eV)

OC[C@@H](NO)[C@@H]1[C@@H](Cl)[C@H]2CCc3ncc(Cl)cc3C[C@@H]21:

conformer  shape                                                                                                                     ΔE (eV)
1          H21-O1-C2-C3 -81°; O1-C2-C3-N4 42°; C2-C3-N4-O5 47°; C3-N4-O5-H26 125°; C2-C3-C6-C7 175°                                  0.000
2          H21-O1-C2-C3 57°; O1-C2-C3-N4 -83°; C2-C3-N4-O5 50°; C3-N4-O5-H26 123°; C2-C3-C6-C7 166°; hydrogen bond O1-H···O5 2.12 Å  0.009
3          H21-O1-C2-C3 -43°; O1-C2-C3-N4 57°; C2-C3-N4-O5 81°; C3-N4-O5-H26 -128°; C2-C3-C6-C7 -178°                                0.040
4          H21-O1-C2-C3 -80°; O1-C2-C3-N4 -64°; C2-C3-N4-O5 -63°; C3-N4-O5-H26 -126°; C2-C3-C6-C7 -84°                               0.077
5          H21-O1-C2-C3 -33°; O1-C2-C3-N4 53°; C2-C3-N4-O5 70°; C3-N4-O5-H26 -123°; C2-C3-C6-C7 -76°                                 0.104

O=S(=O)(CF)NCS:

conformer  shape                                                                     ΔE (eV)
1          O1-S2-C4-F5 172°; O1-S2-N6-C7 148°; S2-N6-C7-S8 -84°; N6-C7-S8-H14 69°    0.000
2          O1-S2-C4-F5 -53°; O1-S2-N6-C7 34°; S2-N6-C7-S8 108°; N6-C7-S8-H14 -73°    0.024
3          O1-S2-C4-F5 -60°; O1-S2-N6-C7 -178°; S2-N6-C7-S8 -109°; N6-C7-S8-H14 62°  0.068
4          O1-S2-C4-F5 171°; O1-S2-N6-C7 148°; S2-N6-C7-S8 178°; N6-C7-S8-H14 -67°   0.073
5          O1-S2-C4-F5 171°; O1-S2-N6-C7 149°; S2-N6-C7-S8 176°; N6-C7-S8-H14 86°    0.116

14
O=S(=O)(CF)NCS conformer 1, 0.000 eV
O -0.2653 2.2796 -0.3822
S 0.2772 0.9637 -0.3000
O 0.8689 0.3063 -1.4194
C 1.5171 1.0411 0.9822
F 1.9723 -0.2178 1.2628
N -0.8637 -0.0002 0.3539
C -0.9389 -1.3966 -0.0448
S -1.8633 -1.7218 -1.5692
H 1.0608 1.4786 1.8664
H 2.3299 1.6555 0.5992
H -1.7457 0.4885 0.4244
H 0.0712 -1.7813 -0.1314
H -1.4543 -1.9471 0.7377
H -0.9662 -1.1485 -2.3796

14
O=S(=O)(CF)NCS conformer 2, 0.024 eV
O 0.2255 -0.5906 1.9776
S -0.6827 -0.7036 0.8886
O -2.0035 -1.2205 1.0213
C 0.0810 -1.7783 -0.3206
F 1.3354 -1.3203 -0.6353
N -0.8142 0.7585 0.2154
C 0.2747 1.7123 0.1479
S 0.9798 1.9642 -1.5028
H -0.5407 -1.7928 -1.2129
H 0.1522 -2.7649 0.1332
H -1.5718 0.8532 -0.4431
H 1.0372 1.3996 0.8536
H -0.0907 2.6917 0.4476
H 1.6180 0.7915 -1.5705

14
O=S(=O)(CF)NCS conformer 3, 0.068 eV
O 1.7338 0.3784 1.8368
S 0.9324 0.6879 0.7046
O 1.1372 1.8461 -0.1001
C -0.7638 0.8478 1.2550
F -1.1903 -0.3217 1.8247
N 0.9830 -0.6131 -0.2584
C 0.2990 -0.6399 -1.5353
S -1.1666 -1.7078 -1.5881
H -1.3834 1.0881 0.3920
H -0.7850 1.6525 1.9875
H 1.0551 -1.4854 0.2452
H 0.9593 -1.0504 -2.2963
H 0.0609 0.3817 -1.8166
H -1.8715 -1.0642 -0.6510

14
O=S(=O)(CF)NCS conformer 4, 0.073 eV
O 1.2825 -1.2645 1.7357
S 1.0679 -0.3790 0.6385
O 1.8538 0.7917 0.4313
C 1.2205 -1.3905 -0.8244
F 0.8278 -0.6745 -1.9233
N -0.5135 0.0235 0.6270
C -0.9077 1.3460 0.1434
S -2.6978 1.5242 0.1857
H 2.2697 -1.6659 -0.9141
H 0.5819 -2.2614 -0.7008
H -0.9856 -0.2908 1.4638
H -0.5312 1.4757 -0.8653
H -0.5147 2.1476 0.7672
H -2.9534 0.6180 -0.7646

CCOCC(=O)N[C@@H]1CN1:

conformer  shape                                                                                                                        ΔE (eV)
1          C1-C2-O3-C4 -178°; C2-O3-C4-C5 179°; O3-C4-C5-O6 -180°; C4-C5-N7-C8 -179°; C5-N7-C8-C9 -113°                                 0.000
2          C1-C2-O3-C4 175°; C2-O3-C4-C5 -82°; O3-C4-C5-O6 164°; C4-C5-N7-C8 -179°; C5-N7-C8-C9 -106°                                   0.019
3          C1-C2-O3-C4 71°; C2-O3-C4-C5 169°; O3-C4-C5-O6 178°; C4-C5-N7-C8 -180°; C5-N7-C8-C9 -109°                                    0.047
4          C1-C2-O3-C4 -72°; C2-O3-C4-C5 -172°; O3-C4-C5-O6 -178°; C4-C5-N7-C8 -178°; C5-N7-C8-C9 -115°                                 0.048
5          C1-C2-O3-C4 -177°; C2-O3-C4-C5 -179°; O3-C4-C5-O6 -178°; C4-C5-N7-C8 178°; C5-N7-C8-C9 38°; hydrogen bond N10-H···O6 2.24 Å  0.050

N[SiH2]OCc1ccc(N)cc1:

conformer  shape                                                                                           ΔE (eV)
1          H12-N1-Si2-O3 74°; N1-Si2-O3-C4 78°; Si2-O3-C4-C5 -57°; O3-C4-C5-C6 -73°; C7-C8-N9-H20 27°      0.000
2          H12-N1-Si2-O3 61°; N1-Si2-O3-C4 -161°; Si2-O3-C4-C5 -61°; O3-C4-C5-C6 110°; C7-C8-N9-H20 -155°  0.056
3          H12-N1-Si2-O3 -63°; N1-Si2-O3-C4 -51°; Si2-O3-C4-C5 105°; O3-C4-C5-C6 72°; C7-C8-N9-H20 -157°   0.058
4          H12-N1-Si2-O3 75°; N1-Si2-O3-C4 178°; Si2-O3-C4-C5 -178°; O3-C4-C5-C6 -34°; C7-C8-N9-H20 -27°   0.090